Electron affinities of radicals, calculated (isolated molecules, 298.15 K, ±1.9 kJ/mol)

{"radical": "CSC1=C[N]C(F)=N1", "anion": "CSc1c[n-]c(F)n1", "electron_affinity_kj_per_mol": 255}